Conformers, computed (isolated molecules, atoms numbered as in the SMILES, hydrogens last, ±0.004 eV)

COc1ccc(-c2cccnc2NC(C)=O)cc1:

conformer: shape | relative energy (eV)
1: C1-O2-C3-C4 -179°; C5-C6-C7-C8 -53°; N11-C12-N13-C14 -12°; C12-N13-C14-C15 -3° | 0.000
2: C1-O2-C3-C4 -180°; C5-C6-C7-C8 122°; N11-C12-N13-C14 -5°; C12-N13-C14-C15 -3° | 0.007
3: C1-O2-C3-C4 -1°; C5-C6-C7-C8 -50°; N11-C12-N13-C14 126°; C12-N13-C14-C15 -174° | 0.050
4: C1-O2-C3-C4 180°; C5-C6-C7-C8 46°; N11-C12-N13-C14 -125°; C12-N13-C14-C15 -5° | 0.090

COc1ccc(-c2cccnc2O)cc1:

1: C1-O2-C3-C4 180°; C5-C6-C7-C8 -39°; N11-C12-O13-H24 1° | 0.000
2: C1-O2-C3-C4 -179°; C5-C6-C7-C8 -53°; N11-C12-O13-H24 176° | 0.138

COc1ccc(-c2cccnc2[S@](C)=O)cc1:

1: C1-O2-C3-C4 -180°; C5-C6-C7-C8 -50°; N11-C12-S13-C14 24° | 0.000
2: C1-O2-C3-C4 179°; C5-C6-C7-C8 128°; N11-C12-S13-C14 25° | 0.017
3: C1-O2-C3-C4 178°; C5-C6-C7-C8 57°; N11-C12-S13-C14 -7° | 0.075
4: C1-O2-C3-C4 179°; C5-C6-C7-C8 54°; N11-C12-S13-C14 -119° | 0.080